**Bonds broken and formed, calculated (gas phase, 298.15 K, bond dissociation enthalpies in kcal/mol, from a machine-learned potential, ±0.5 kcal/mol)**

C#CC1CC(=O)N(O)C1 + C → C#CC1CC(=O)N(OC)C1 + [H][H]; broken O-H in C#CC1CC(=O)N(O)C1 80.3, C-H in C 104.7; formed O-C in C#CC1CC(=O)N(OC)C1 57.8, H-H in [H][H] 104.1; ΔH 185.0 - 161.9 = 23.1 kcal/mol

C#CN1CCCC1=O + N → NN1CCCC1=O + C#C; broken N-C in C#CN1CCCC1=O 123.5, N-H in N 107.2; formed N-N in NN1CCCC1=O 76.0, C-H in C#C 133.2; ΔH 230.7 - 209.2 = 21.5 kcal/mol

C=CC1CC(=O)N(C)C1 + ClCl → Cl + C=CC1CC(=O)N(C)C1Cl; broken H-C in C=CC1CC(=O)N(C)C1 92.5, Cl-Cl in ClCl 57.8; formed H-Cl in Cl 103.0, C-Cl in C=CC1CC(=O)N(C)C1Cl 80.8; ΔH 150.3 - 183.8 = -33.5 kcal/mol

C=CN1CC(O)CC1=O + [H][H] → O=C1CC(O)CN1 + C=C; broken N-C in C=CN1CC(O)CC1=O 110.6, H-H in [H][H] 104.1; formed N-H in O=C1CC(O)CN1 108.4, C-H in C=C 110.5; ΔH 214.7 - 218.9 = -4.2 kcal/mol